Heats of reaction, computed (isolated molecules, 298.15 K, from a machine-learned potential, ±0.5 kcal/mol)

{"reaction": "CCC1CC1 (ethylcyclopropane) + O=CCl → O=C(Cl)CC1CC1 + C (methane)", "reaction_enthalpy_kcal_per_mol": -11.1, "delta_g_kcal_per_mol": -9.4}
{"reaction": "O=C(Cl)C(Cl)C1CC1 + Cl (hydrogen chloride) → O=C(Cl)CC1CC1 + ClCl (chlorine)", "reaction_enthalpy_kcal_per_mol": 25.6, "delta_g_kcal_per_mol": 24.9}
{"reaction": "O=C(O)CC1CC1 (carboxymethylcyclopropane) + Cl (hydrogen chloride) → O=C(Cl)CC1CC1 + O (water)", "reaction_enthalpy_kcal_per_mol": 8.9, "delta_g_kcal_per_mol": 8.0}
{"reaction": "CC(C)CC(=O)Cl → O=C(Cl)CC1CC1 + [H][H] (hydrogen)", "reaction_enthalpy_kcal_per_mol": 38.3, "delta_g_kcal_per_mol": 30.1}
{"reaction": "CCCCC(=O)Cl → O=C(Cl)CC1CC1 + [H][H] (hydrogen)", "reaction_enthalpy_kcal_per_mol": 36.7, "delta_g_kcal_per_mol": 28.7}
{"reaction": "O=C(Cl)CC1CC1Cl + Cl (hydrogen chloride) → O=C(Cl)CC1CC1 + ClCl (chlorine)", "reaction_enthalpy_kcal_per_mol": 27.8, "delta_g_kcal_per_mol": 26.9}
{"reaction": "CC(=O)Cl (acetyl chloride) + CC1CC1 (methylcyclopropane) → O=C(Cl)CC1CC1 + C (methane)", "reaction_enthalpy_kcal_per_mol": -2.8, "delta_g_kcal_per_mol": -0.8}
{"reaction": "CCC1CCC1 (ethylcyclobutane) + O=CCl → O=C(Cl)CC1CCC1 + C (methane)", "reaction_enthalpy_kcal_per_mol": -11.7, "delta_g_kcal_per_mol": -9.8}
{"reaction": "O=C(O)CC1CCC1 (carboxymethylcyclobutane) + Cl (hydrogen chloride) → O=C(Cl)CC1CCC1 + O (water)", "reaction_enthalpy_kcal_per_mol": 8.9, "delta_g_kcal_per_mol": 8.1}
{"reaction": "O=C(Cl)CC1CCC1Cl + Cl (hydrogen chloride) → O=C(Cl)CC1CCC1 + ClCl (chlorine)", "reaction_enthalpy_kcal_per_mol": 32.1, "delta_g_kcal_per_mol": 31.6}
{"reaction": "CCCCCC(=O)Cl → O=C(Cl)CC1CCC1 + [H][H] (hydrogen)", "reaction_enthalpy_kcal_per_mol": 33.9, "delta_g_kcal_per_mol": 26.8}
{"reaction": "CCC(C)CC(=O)Cl → O=C(Cl)CC1CCC1 + [H][H] (hydrogen)", "reaction_enthalpy_kcal_per_mol": 34.8, "delta_g_kcal_per_mol": 27.4}
{"reaction": "CC(=O)Cl (acetyl chloride) + CC1CCC1 (methylcyclobutane) → O=C(Cl)CC1CCC1 + C (methane)", "reaction_enthalpy_kcal_per_mol": -3.3, "delta_g_kcal_per_mol": -1.2}
{"reaction": "O=C(Cl)CC1CC(Cl)C1 + Cl (hydrogen chloride) → O=C(Cl)CC1CCC1 + ClCl (chlorine)", "reaction_enthalpy_kcal_per_mol": 31.7, "delta_g_kcal_per_mol": 31.1}
{"reaction": "O=CCCC(=O)Cl + [H][H] (hydrogen) → O=C(Cl)CCCO", "reaction_enthalpy_kcal_per_mol": -17.2, "delta_g_kcal_per_mol": -8.7}
{"reaction": "C=CCC(=O)Cl + O (water) → O=C(Cl)CCCO", "reaction_enthalpy_kcal_per_mol": -10.3, "delta_g_kcal_per_mol": 0.9}
{"reaction": "CCCCO (1-butanol) + O=CCl → O=C(Cl)CCCO + C (methane)", "reaction_enthalpy_kcal_per_mol": -12.4, "delta_g_kcal_per_mol": -10.4}
{"reaction": "O=C(Cl)C(Cl)CCO + Cl (hydrogen chloride) → O=C(Cl)CCCO + ClCl (chlorine)", "reaction_enthalpy_kcal_per_mol": 25.1, "delta_g_kcal_per_mol": 24.4}
{"reaction": "O=C(O)CCCO + Cl (hydrogen chloride) → O=C(Cl)CCCO + O (water)", "reaction_enthalpy_kcal_per_mol": 9.5, "delta_g_kcal_per_mol": 8.0}
{"reaction": "O=C(Cl)CC(Cl)CO + Cl (hydrogen chloride) → O=C(Cl)CCCO + ClCl (chlorine)", "reaction_enthalpy_kcal_per_mol": 30.0, "delta_g_kcal_per_mol": 29.0}
{"reaction": "CC(=O)Cl (acetyl chloride) + CCCO (1-propanol) → O=C(Cl)CCCO + C (methane)", "reaction_enthalpy_kcal_per_mol": -3.8, "delta_g_kcal_per_mol": -1.5}
{"reaction": "CC(=O)Cl (acetyl chloride) + CO (methanol) → O=C(Cl)CO + C (methane)", "reaction_enthalpy_kcal_per_mol": -4.2, "delta_g_kcal_per_mol": -2.3}
{"reaction": "O=C(O)CO + Cl (hydrogen chloride) → O=C(Cl)CO + O (water)", "reaction_enthalpy_kcal_per_mol": 10.2, "delta_g_kcal_per_mol": 9.0}
{"reaction": "O=C(Cl)C(O)Cl + Cl (hydrogen chloride) → O=C(Cl)CO + ClCl (chlorine)", "reaction_enthalpy_kcal_per_mol": 28.4, "delta_g_kcal_per_mol": 27.4}
{"reaction": "CCO (ethanol) + O=CCl → O=C(Cl)CO + C (methane)", "reaction_enthalpy_kcal_per_mol": -9.7, "delta_g_kcal_per_mol": -8.0}
{"reaction": "O=CC(=O)Cl + [H][H] (hydrogen) → O=C(Cl)CO", "reaction_enthalpy_kcal_per_mol": -26.2, "delta_g_kcal_per_mol": -17.7}
{"reaction": "O=C(O)C[N+](=O)[O-] + Cl (hydrogen chloride) → O=C(Cl)C[N+](=O)[O-] + O (water)", "reaction_enthalpy_kcal_per_mol": 10.9, "delta_g_kcal_per_mol": 10.1}
{"reaction": "CC[N+](=O)[O-] + O=CCl → O=C(Cl)C[N+](=O)[O-] + C (methane)", "reaction_enthalpy_kcal_per_mol": -1.6, "delta_g_kcal_per_mol": 0.3}
{"reaction": "NCC(=O)Cl + 2 O (water) → O=C(Cl)C[N+](=O)[O-] + 3 [H][H] (hydrogen)", "reaction_enthalpy_kcal_per_mol": 112.4, "delta_g_kcal_per_mol": 108.9}
{"reaction": "CC(=O)Cl (acetyl chloride) + C[N+](=O)[O-] (nitromethane) → O=C(Cl)C[N+](=O)[O-] + C (methane)", "reaction_enthalpy_kcal_per_mol": 4.8, "delta_g_kcal_per_mol": 7.4}
{"reaction": "O=C(Cl)C(Cl)[N+](=O)[O-] + Cl (hydrogen chloride) → O=C(Cl)C[N+](=O)[O-] + ClCl (chlorine)", "reaction_enthalpy_kcal_per_mol": 20.6, "delta_g_kcal_per_mol": 19.7}
{"reaction": "O=C(Cl)C([SiH3])Cl + Cl (hydrogen chloride) → O=C(Cl)C[SiH3] + ClCl (chlorine)", "reaction_enthalpy_kcal_per_mol": 21.3, "delta_g_kcal_per_mol": 20.5}
{"reaction": "CC[SiH3] + O=CCl → O=C(Cl)C[SiH3] + C (methane)", "reaction_enthalpy_kcal_per_mol": -12.8, "delta_g_kcal_per_mol": -11.1}
{"reaction": "CC(=O)Cl (acetyl chloride) + C[SiH3] → O=C(Cl)C[SiH3] + C (methane)", "reaction_enthalpy_kcal_per_mol": -1.2, "delta_g_kcal_per_mol": 0.0}
{"reaction": "O=C(O)C[SiH3] + Cl (hydrogen chloride) → O=C(Cl)C[SiH3] + O (water)", "reaction_enthalpy_kcal_per_mol": 8.4, "delta_g_kcal_per_mol": 7.4}
{"reaction": "CCCCO (1-butanol) + O=CF → O=C(F)CCCO + C (methane)", "reaction_enthalpy_kcal_per_mol": -12.1, "delta_g_kcal_per_mol": -10.2}
{"reaction": "O=C(F)C(Cl)CCO + Cl (hydrogen chloride) → O=C(F)CCCO + ClCl (chlorine)", "reaction_enthalpy_kcal_per_mol": 24.6, "delta_g_kcal_per_mol": 24.0}
{"reaction": "C=CCC(=O)F + O (water) → O=C(F)CCCO", "reaction_enthalpy_kcal_per_mol": -10.4, "delta_g_kcal_per_mol": 0.8}
{"reaction": "CCCC(=O)F + CO (methanol) → O=C(F)CCCO + C (methane)", "reaction_enthalpy_kcal_per_mol": -6.3, "delta_g_kcal_per_mol": -4.4}
{"reaction": "O=CCCC(=O)F + [H][H] (hydrogen) → O=C(F)CCCO", "reaction_enthalpy_kcal_per_mol": -17.2, "delta_g_kcal_per_mol": -8.7}
{"reaction": "O=C(F)CC(Cl)CO + Cl (hydrogen chloride) → O=C(F)CCCO + ClCl (chlorine)", "reaction_enthalpy_kcal_per_mol": 30.0, "delta_g_kcal_per_mol": 29.0}
{"reaction": "CC(=O)F + CF (fluoromethane) → O=C(F)CF + C (methane)", "reaction_enthalpy_kcal_per_mol": 1.1, "delta_g_kcal_per_mol": 2.5}
{"reaction": "CCF + O=CF → O=C(F)CF + C (methane)", "reaction_enthalpy_kcal_per_mol": -3.6, "delta_g_kcal_per_mol": -1.8}
{"reaction": "O=C(F)C(F)Cl + Cl (hydrogen chloride) → O=C(F)CF + ClCl (chlorine)", "reaction_enthalpy_kcal_per_mol": 24.9, "delta_g_kcal_per_mol": 24.5}